Calculated bond lengths and angles (isolated molecules, atoms numbered as in the SMILES, hydrogens last)

**C=C(C)[C@@H]1C=CCC[C@H]1[S@@](C)=O**

bond	length (Å)
C1=C2	1.334
C2-C3	1.501
C2-C4	1.517
C4-C5	1.503
C5=C6	1.334
C6-C7	1.498
C7-C8	1.523
C8-C9	1.523
C9-S10	1.829
S10-C11	1.798
S10=O12	1.485
C9-C4	1.540
C1-H13	1.081
C1-H14	1.081
C3-H15	1.092
C3-H16	1.092
C3-H17	1.088
C4-H18	1.098
C5-H19	1.083
C6-H20	1.083
C7-H21	1.094
C7-H22	1.091
C8-H23	1.092
C8-H24	1.088
C9-H25	1.092
C11-H26	1.088
C11-H27	1.087
C11-H28	1.089

angle	value (degrees)
C1-C2-C3	122.2
C1-C2-C4	122.3
C3-C2-C4	115.5
C2-C4-C5	113.6
C2-C4-C9	109.9
C5-C4-C9	111.7
C4-C5-C6	124.5
C5-C6-C7	123.3
C6-C7-C8	111.4
C7-C8-C9	111.8
C8-C9-S10	108.3
C8-C9-C4	112.0
S10-C9-C4	110.1
C9-S10-C11	96.5

**ClCCC[C@@H](Cl)c1cccs1**

bond	length (Å)
Cl1-C2	1.793
C2-C3	1.514
C3-C4	1.524
C4-C5	1.521
C5-Cl6	1.813
C5-C7	1.487
C7:C8	1.368
C8:C9	1.421
C9:C10	1.365
C10:S11	1.712
S11:C7	1.721
C2-H12	1.085
C2-H13	1.086
C3-H14	1.090
C3-H15	1.091
C4-H16	1.091
C4-H17	1.092
C5-H18	1.088
C8-H19	1.080
C9-H20	1.078
C10-H21	1.077

angle	value (degrees)
Cl1-C2-C3	111.9
C2-C3-C4	114.8
C3-C4-C5	114.9
C4-C5-Cl6	109.8
C4-C5-C7	113.5
Cl6-C5-C7	110.4
C5-C7-C8	126.3
C5-C7-S11	122.6
C8-C7-S11	111.1
C7-C8-C9	112.9
C8-C9-C10	112.2
C9-C10-S11	111.9
C10-S11-C7	92.0

**CC(=O)Oc1cncc(C(C)=O)c1**

bond	length (Å)
C1-C2	1.496
C2=O3	1.197
C2-O4	1.370
O4-C5	1.386
C5:C6	1.394
C6:N7	1.329
N7:C8	1.337
C8:C9	1.391
C9-C10	1.495
C10-C11	1.505
C10=O12	1.214
C9:C13	1.395
C13:C5	1.376
C1-H14	1.087
C1-H15	1.088
C1-H16	1.084
C6-H17	1.081
C8-H18	1.082
C11-H19	1.090
C11-H20	1.085
C11-H21	1.090
C13-H22	1.080

angle	value (degrees)
C1-C2-O3	126.7
C1-C2-O4	109.9
O3-C2-O4	123.4
C2-O4-C5	117.4
O4-C5-C6	121.3
O4-C5-C13	118.6
C6-C5-C13	120.0
C5-C6-N7	122.6
C6-N7-C8	117.6
N7-C8-C9	123.7
C8-C9-C10	122.9
C8-C9-C13	118.3
C10-C9-C13	118.8
C9-C10-C11	118.6

**C[C@@H]1N[C@H]2CCOC[C@H](O/C=C/n3ncnn3)C[C@@H]2S1**

bond	length (Å)
C1-C2	1.517
C2-N3	1.445
N3-C4	1.463
C4-C5	1.523
C5-C6	1.516
C6-O7	1.425
O7-C8	1.405
C8-C9	1.526
C9-O10	1.442
O10-C11	1.343
C11=C12	1.337
C12-N13	1.410
N13:N14	1.325
N14:C15	1.327
C15:N16	1.346
N16:N17	1.312
C9-C18	1.525
C18-C19	1.536
C19-S20	1.828
S20-C2	1.846
C19-C4	1.561
N17:N13	1.324
C1-H21	1.090
C1-H22	1.089
C1-H23	1.088
C2-H24	1.089
N3-H25	1.015
C4-H26	1.089
C5-H27	1.092
C5-H28	1.095
C6-H29	1.090
C6-H30	1.091
C8-H31	1.095
C8-H32	1.091
C9-H33	1.095
C11-H34	1.080
C12-H35	1.075
C15-H36	1.074
C18-H37	1.091
C18-H38	1.092
C19-H39	1.086

angle	value (degrees)
C1-C2-N3	112.1
C1-C2-S20	112.3
N3-C2-S20	105.8
C2-N3-C4	109.1
N3-C4-C5	108.3
N3-C4-C19	110.2
C5-C4-C19	112.9
C4-C5-C6	115.6
C5-C6-O7	110.5
C6-O7-C8	115.8
O7-C8-C9	115.7
C8-C9-O10	111.8
C8-C9-C18	116.1
O10-C9-C18	107.2

**NC(=O)NC(=O)Nc1ccco1**

bond	length (Å)
N1-C2	1.344
C2=O3	1.213
C2-N4	1.409
N4-C5	1.370
C5=O6	1.217
C5-N7	1.383
N7-C8	1.387
C8:C9	1.357
C9:C10	1.431
C10:C11	1.355
C11:O12	1.358
O12:C8	1.366
N1-H13	1.001
N1-H14	1.008
N4-H15	1.007
N7-H16	1.007
C9-H17	1.076
C10-H18	1.075
C11-H19	1.074

angle	value (degrees)
N1-C2-O3	125.7
N1-C2-N4	115.6
O3-C2-N4	118.7
C2-N4-C5	128.2
N4-C5-O6	124.9
N4-C5-N7	114.5
O6-C5-N7	120.6
C5-N7-C8	125.0
N7-C8-C9	132.3
N7-C8-O12	117.1
C9-C8-O12	110.5
C8-C9-C10	106.1
C9-C10-C11	106.0
C10-C11-O12	110.9

**CC(C)(C)[C@@H]1CCCC[C@@H](Cl)CC1**

bond	length (Å)
C1-C2	1.531
C2-C3	1.529
C2-C4	1.531
C2-C5	1.555
C5-C6	1.542
C6-C7	1.530
C7-C8	1.530
C8-C9	1.536
C9-C10	1.524
C10-Cl11	1.805
C10-C12	1.520
C12-C13	1.524
C13-C5	1.535
C1-H14	1.091
C1-H15	1.092
C1-H16	1.089
C3-H17	1.090
C3-H18	1.091
C3-H19	1.090
C4-H20	1.090
C4-H21	1.091
C4-H22	1.092
C5-H23	1.094
C6-H24	1.089
C6-H25	1.093
C7-H26	1.095
C7-H27	1.093
C8-H28	1.094
C8-H29	1.091
C9-H30	1.088
C9-H31	1.090
C10-H32	1.089
C12-H33	1.092
C12-H34	1.091
C13-H35	1.089
C13-H36	1.093

angle	value (degrees)
C1-C2-C3	108.7
C1-C2-C4	107.4
C1-C2-C5	110.1
C3-C2-C4	109.1
C3-C2-C5	112.4
C4-C2-C5	109.0
C2-C5-C6	112.6
C2-C5-C13	111.8
C6-C5-C13	112.3
C5-C6-C7	115.3
C6-C7-C8	118.5
C7-C8-C9	115.6
C8-C9-C10	113.9
C9-C10-Cl11	108.3